Deprotonation enthalpies of C#CCSCCl (computed, isolated molecules, 298.15 K, machine-learned potential, ±0.4 kcal/mol)

| ion formed | atom | deprotonation enthalpy (kcal/mol) |
| --- | --- | --- |
| [C-]#CCSCCl | C | 367.7 |